Conformers of CCO[C@]1(S(N)(=O)=O)CCc2c(OC)nc(C)nc2[C@@H]1S, calculated (gas phase, atoms numbered as in the SMILES, hydrogens last, ±0.1 kcal/mol)

conformer	shape	energy above the lowest (kcal/mol)
1	C1-C2-O3-C4 174°; C2-O3-C4-S5 70°; O3-C4-S5-N6 43°; C4-S5-N6-H27 57°; C11-C12-O13-C14 180°	0.00
2	C1-C2-O3-C4 169°; C2-O3-C4-S5 69°; O3-C4-S5-N6 43°; C4-S5-N6-H27 -69°; C11-C12-O13-C14 180°	0.04
3	C1-C2-O3-C4 -175°; C2-O3-C4-S5 91°; O3-C4-S5-N6 51°; C4-S5-N6-H27 137°; C11-C12-O13-C14 179°	1.11
4	C1-C2-O3-C4 -175°; C2-O3-C4-S5 93°; O3-C4-S5-N6 52°; C4-S5-N6-H27 -92°; C11-C12-O13-C14 179°	1.79
5	C1-C2-O3-C4 -156°; C2-O3-C4-S5 -70°; O3-C4-S5-N6 -49°; C4-S5-N6-H27 55°; C11-C12-O13-C14 179°	1.86